Calculated reaction thermochemistry (gas phase, 298.15 K, ±0.6 kcal/mol)

reaction	reaction enthalpy (kcal/mol)
1-propanol (CCCO) + O=CNCCO = O=C(CCO)NCCO + methane (C)	-11.1
CC(=O)NCF + ethanol (CCO) = O=C(CCO)NCF + methane (C)	-5.0